Conformers, calculated (gas phase, atoms numbered as in the SMILES, hydrogens last, ±0.1 kcal/mol)

C=C(C)[C@H]1O[C@H]1P(C)C

conformer	shape	ΔE (kcal/mol)
1	C1-C2-C4-O5 12°; O5-C6-P7-C8 178°	0.00
2	C1-C2-C4-O5 178°; O5-C6-P7-C8 -96°	0.36
3	C1-C2-C4-O5 -131°; O5-C6-P7-C8 -84°	0.71
4	C1-C2-C4-O5 14°; O5-C6-P7-C8 73°	3.30
5	C1-C2-C4-O5 -154°; O5-C6-P7-C8 43°	4.48

C=C(C)[C@H]1O[C@@H]1SC

conformer	shape	ΔE (kcal/mol)
1	C1-C2-C4-O5 4°; O5-C6-S7-C8 80°	0.00
2	C1-C2-C4-O5 0°; O5-C6-S7-C8 -167°	1.86
3	C1-C2-C4-O5 -112°; O5-C6-S7-C8 -172°	3.49